**Electron affinities of radicals, calculated (gas phase, 298.15 K, from a machine-learned potential, ±2 kJ/mol)**

radical	anion	electron affinity (kJ/mol)
C=C(C)C([CH]C=O)CCCl	C=C(C)C([CH-]C=O)CCCl	204.9
CC([S])O[N+](=O)[O-]	CC([S-])O[N+](=O)[O-]	273.6